# Computed molecules in contact (gas phase, best geometry found, against the relaxed molecules far apart, ±0.1 kcal/mol)

pair                                            energy gained on contact (kcal/mol)  closest contact
C[C@@H](O)C1CC1 with ethane, CC                 0.7                                  H···H 2.45 Å
hydroxylamine, NO with carbon disulfide, S=C=S  2.2                                  H···S 2.67 Å
COC/C=C/N with fluorobenzene, Fc1ccccc1         4.0                                  O···H 2.36 Å
CCCCCl with methanol, CO                        4.0                                  H···H 2.43 Å
C=NO with furan, c1ccoc1                        5.5                                  H···O 1.95 Å
C=NN with acetaldehyde, CC=O                    5.7                                  H···O 2.15 Å
CC(=O)NCO with chloromethane, CCl               5.8                                  O···H 2.35 Å
NC(=O)C1=CC1 with hydrogen bromide, Br          8.3                                  O···H 1.67 Å